**Conformers (calculated, isolated molecules, atoms numbered as in the SMILES, hydrogens last, ±0.1 kcal/mol)**

**C/C(=C/CF)c1ccncc1**

| conformer | shape | energy above the lowest (kcal/mol) |
| --- | --- | --- |
| 1 | C2-C3-C4-F5 -100°; C1-C2-C6-C7 -128° | 0.00 |
| 2 | C2-C3-C4-F5 -122°; C1-C2-C6-C7 96° | 1.00 |
| 3 | C2-C3-C4-F5 -14°; C1-C2-C6-C7 -64° | 3.56 |

**C/C(=C\CF)c1ccncc1**

| conformer | shape | energy above the lowest (kcal/mol) |
| --- | --- | --- |
| 1 | C2-C3-C4-F5 123°; C1-C2-C6-C7 -34° | 0.00 |
| 2 | C2-C3-C4-F5 -14°; C1-C2-C6-C7 33° | 1.47 |

**C=C/C=C(/C(=O)c1ccncc1)N(C)C**

| conformer | shape | energy above the lowest (kcal/mol) |
| --- | --- | --- |
| 1 | C1-C2-C3-C4 -174°; C3-C4-C5-O6 -144°; C4-C5-C7-C8 -151°; C3-C4-N13-C14 -150° | 0.00 |
| 2 | C1-C2-C3-C4 179°; C3-C4-C5-O6 -39°; C4-C5-C7-C8 -28°; C3-C4-N13-C14 -13° | 1.38 |

**O=CC[C@H](CCC(=O)O)c1ccncc1**

| conformer | shape | energy above the lowest (kcal/mol) |
| --- | --- | --- |
| 1 | O1-C2-C3-C4 8°; C2-C3-C4-C5 -167°; C3-C4-C5-C6 178°; C4-C5-C6-C7 -69°; C5-C6-C7-O8 -10° | 0.00 |
| 2 | O1-C2-C3-C4 10°; C2-C3-C4-C5 -166°; C3-C4-C5-C6 176°; C4-C5-C6-C7 179°; C5-C6-C7-O8 -4° | 0.30 |
| 3 | O1-C2-C3-C4 -7°; C2-C3-C4-C5 -73°; C3-C4-C5-C6 173°; C4-C5-C6-C7 177°; C5-C6-C7-O8 -9° | 0.32 |
| 4 | O1-C2-C3-C4 -4°; C2-C3-C4-C5 -73°; C3-C4-C5-C6 163°; C4-C5-C6-C7 67°; C5-C6-C7-O8 -126° | 1.43 |
| 5 | O1-C2-C3-C4 11°; C2-C3-C4-C5 -165°; C3-C4-C5-C6 72°; C4-C5-C6-C7 70°; C5-C6-C7-O8 9° | 1.68 |

**CC(C)[C@]1(OC(F)(F)F)C[C@H](Br)CCN1**

| conformer | shape | energy above the lowest (kcal/mol) |
| --- | --- | --- |
| 1 | C1-C2-C4-O5 -176°; C2-C4-O5-C6 56°; C4-O5-C6-F7 160°; C2 on C4 equatorial; O5 on C4 axial; Br12 on C11 equatorial | 0.00 |
| 2 | C1-C2-C4-O5 48°; C2-C4-O5-C6 68°; C4-O5-C6-F7 33°; C2 on C4 equatorial; O5 on C4 axial; Br12 on C11 equatorial | 2.28 |
| 3 | C1-C2-C4-O5 65°; C2-C4-O5-C6 -136°; C4-O5-C6-F7 173°; C2 on C4 equatorial; O5 on C4 axial; Br12 on C11 equatorial | 4.20 |
| 4 | C1-C2-C4-O5 -154°; C2-C4-O5-C6 -55°; C4-O5-C6-F7 72°; C2 on C4 equatorial; O5 on C4 axial; Br12 on C11 equatorial | 4.24 |
| 5 | C1-C2-C4-O5 -172°; C2-C4-O5-C6 51°; C4-O5-C6-F7 42°; C2 on C4 equatorial; O5 on C4 axial; Br12 on C11 equatorial | 4.97 |

**CC(C)[C@]1(OC(F)(F)F)C[C@@H](Br)CCN1**

| conformer | shape | energy above the lowest (kcal/mol) |
| --- | --- | --- |
| 1 | C1-C2-C4-O5 -84°; C2-C4-O5-C6 59°; C4-O5-C6-F7 45° | 0.00 |
| 2 | C1-C2-C4-O5 62°; C2-C4-O5-C6 145°; C4-O5-C6-F7 167° | 0.19 |
| 3 | C1-C2-C4-O5 165°; C2-C4-O5-C6 142°; C4-O5-C6-F7 168° | 1.19 |
| 4 | C1-C2-C4-O5 44°; C2-C4-O5-C6 73°; C4-O5-C6-F7 154° | 2.63 |
| 5 | C1-C2-C4-O5 -76°; C2-C4-O5-C6 152°; C4-O5-C6-F7 45°; C2 on C4 axial; O5 on C4 equatorial; Br12 on C11 equatorial | 3.38 |